## Bond dissociation enthalpies of C=CCCSSCOc1ccccc1 (computed, isolated molecules, 298.15 K, some bonds left out, ±2 kJ/mol)

bond	radicals formed	bond dissociation enthalpy (kJ/mol)
C-S	C=CCCS[S] + [CH2]Oc1ccccc1	240.3
C-O	[CH2]SSCCC=C + [O]c1ccccc1	257.8
C-S	[CH2]CC=C + [S]SCOc1ccccc1	262.0
S-S	C=CCC[S] + [S]COc1ccccc1	280.7
C-C	[CH2]C=C + [CH2]SSCOc1ccccc1	295.8
C-H	C=C[CH]CSSCOc1ccccc1 + [H]	351.7
C-H	C=CCCSS[CH]Oc1ccccc1 + [H]	395.5
C-H	C=CC[CH]SSCOc1ccccc1 + [H]	400.4
C-C	[CH]=C + [CH2]CSSCOc1ccccc1	415.5
C-H	C=[C]CCSSCOc1ccccc1 + [H]	450.2
C-H	[CH]=CCCSSCOc1ccccc1 + [H]	468.0
C-H	C=CCCSSCOc1[c]cccc1 + [H]	468.8
C-H	C=CCCSSCOc1c[c]ccc1 + [H]	471.2
C-H	C=CCCSSCOc1cc[c]cc1 + [H]	475.8